Conformers, calculated (isolated molecules, atoms numbered as in the SMILES, hydrogens last, machine-learned potential, ±0.4 kJ/mol)

CS(=O)(=O)N1C[C@H](F)CC1=O:

conformer	shape	ΔE (kJ/mol)
1	C1-S2-N5-C6 132°	0.00
2	C1-S2-N5-C6 -124°	4.36

CS[C@H]1CC(=O)N(C#N)C1:

conformer	shape	ΔE (kJ/mol)
1	C1-S2-C3-C4 174°	0.00
2	C1-S2-C3-C4 68°	0.67
3	C1-S2-C3-C4 -59°	0.71
4	C1-S2-C3-C4 176°	1.07
5	C1-S2-C3-C4 70°	1.90

CS[C@H]1CC(=O)N(C(=O)O)C1:

conformer	shape	ΔE (kJ/mol)
1	C1-S2-C3-C4 178°; C5-N7-C8-O9 177°; N7-C8-O10-H18 1°; hydrogen bond O10-H···O6 1.71 Å	0.00
2	C1-S2-C3-C4 -62°; C5-N7-C8-O9 -179°; N7-C8-O10-H18 0°; hydrogen bond O10-H···O6 1.70 Å	0.75
3	C1-S2-C3-C4 68°; C5-N7-C8-O9 176°; N7-C8-O10-H18 2°; hydrogen bond O10-H···O6 1.71 Å	1.19
4	C1-S2-C3-C4 -57°; C5-N7-C8-O9 176°; N7-C8-O10-H18 1°; hydrogen bond O10-H···O6 1.71 Å	3.02
5	C1-S2-C3-C4 177°; C5-N7-C8-O9 172°; N7-C8-O10-H18 180°	26.41

CS[C@H]1CC(=O)N(C(C)=O)C1:

conformer	shape	ΔE (kJ/mol)
1	C1-S2-C3-C4 178°; C5-N7-C8-C9 -6°	0.00
2	C1-S2-C3-C4 68°; C5-N7-C8-C9 -6°	1.19
3	C1-S2-C3-C4 -61°; C5-N7-C8-C9 3°	1.56
4	C1-S2-C3-C4 -56°; C5-N7-C8-C9 -7°	3.18

CS[C@H]1CC(=O)N(C(N)=O)C1:

conformer	shape	ΔE (kJ/mol)
1	C1-S2-C3-C4 178°; C5-N7-C8-N9 -6°; N7-C8-N9-H18 5°; hydrogen bond N9-H···O6 1.92 Å	0.00
2	C1-S2-C3-C4 178°; C5-N7-C8-N9 2°; N7-C8-N9-H18 -180°; hydrogen bond N9-H···O6 1.92 Å	0.02
3	C1-S2-C3-C4 68°; C5-N7-C8-N9 -6°; N7-C8-N9-H18 177°; hydrogen bond N9-H···O6 1.92 Å	1.30
4	C1-S2-C3-C4 -58°; C5-N7-C8-N9 -7°; N7-C8-N9-H18 5°; hydrogen bond N9-H···O6 1.92 Å	3.15

CS[C@H]1CC(=O)N(C=O)C1:

conformer	shape	ΔE (kJ/mol)
1	C1-S2-C3-C4 177°; C5-N7-C8-O9 -180°	0.00
2	C1-S2-C3-C4 177°; C5-N7-C8-O9 178°	0.13
3	C1-S2-C3-C4 67°; C5-N7-C8-O9 177°	1.20
4	C1-S2-C3-C4 70°; C5-N7-C8-O9 -178°	1.44
5	C1-S2-C3-C4 -61°; C5-N7-C8-O9 180°	1.58